Enthalpies of isomers (calculated, gas phase, 298.15 K)

C8H14O3 (±0.009 eV)

isomer	enthalpy above the lowest of these (eV)
CC(C)(C)[C@H]1C[C@@H](O)OC1=O	0.064
CC(C)(C)[C@H]1C[C@H](O)OC1=O	0.000

C7H10ClN (±0.018 eV)

isomer	enthalpy above the lowest of these (eV)
N#CC[C@H](Cl)CC1CC1	0.370
C=C(C)C[C@H](Cl)CC#N	0.000

C10H18OS (±0.01 eV)

isomer	enthalpy above the lowest of these (eV)
OC[C@H]1CC[C@H]2CCSCC[C@H]21	0.190
OC[C@H]1CC[C@@H]2CCSCC[C@@H]21	0.085
OC[C@H]1CC[C@@H]2CCSCC[C@H]21	0.074
OC[C@H]1CC[C@H]2CCSCC[C@@H]21	0.000

C8H14BN5O4 (±0.03 eV)

isomer	enthalpy above the lowest of these (eV)
COC(=O)c1nc([C@H](N)N(C)C)nnc1B(O)O	0.302
COC(=O)CN(C)c1nnc(CN)nc1B(O)O	0.000

C12H10O3 (±0.011 eV)

isomer	enthalpy above the lowest of these (eV)
c1ccc(O[C@H]2O[C@H]2c2ccco2)cc1	0.045
c1ccc(O[C@H]2O[C@@H]2c2ccco2)cc1	0.000

C8H15NO2 (±0.009 eV)

isomer	enthalpy above the lowest of these (eV)
CC(C)[C@H](O)/C=C/C(=O)CN	0.001
CC(C)[C@H](O)/C=C\C(=O)CN	0.000

C8H14O2 (±0.009 eV)

isomer	enthalpy above the lowest of these (eV)
C=C[C@H](CO)C[C@@H](O)C=C	0.011
C=C[C@H](CO)C[C@H](O)C=C	0.000

C11H13NOS (±0.01 eV)

isomer	enthalpy above the lowest of these (eV)
c1ccc2c(c1)CCS[C@H]1OCN[C@@H]21	0.031
c1ccc2c(c1)CCS[C@H]1OCN[C@H]21	0.000